# Computed enthalpies of isomers (isolated molecules, 298.15 K)

## C11H16O3 (±1 kJ/mol)

isomer,ΔH relative to the lowest isomer listed (kJ/mol)
Cc1ccc([C@@H](O)[C@H](O)CCO)cc1,0
Cc1ccc([C@@H](O)[C@@H](O)CCO)cc1,1

## C7H9NO6 (±3 kJ/mol)

isomer,ΔH relative to the lowest isomer listed (kJ/mol)
C=C[C@@H](OC(=O)CCC(=O)O)[N+](=O)[O-],362
CC(=O)CCC(=O)OC(=O)C[N+](=O)[O-],361
CC(=O)NCC(=O)OC(=O)CC(=O)O,0
CC(=O)OCC(=O)OC(=O)CC(N)=O,17
C=C[C@@H](CC(=O)O)OC(=O)C[N+](=O)[O-],384